# Conformers (calculated, gas phase, atoms numbered as in the SMILES, hydrogens last, machine-learned potential, ±0.4 kJ/mol)

## CC(=O)OC1=C[C@@H]1c1ccc([N+](=O)[O-])cc1

conformer: shape | energy above the lowest (kJ/mol)
1: C1-C2-O4-C5 -180°; C2-O4-C5-C6 1°; C6-C7-C8-C9 -28°; C10-C11-N12-O13 0° | 0.0
2: C1-C2-O4-C5 -174°; C2-O4-C5-C6 -171°; C6-C7-C8-C9 166°; C10-C11-N12-O13 1° | 3.5
3: C1-C2-O4-C5 -176°; C2-O4-C5-C6 -178°; C6-C7-C8-C9 166°; C10-C11-N12-O13 -179° | 3.7
4: C1-C2-O4-C5 179°; C2-O4-C5-C6 0°; C6-C7-C8-C9 58°; C10-C11-N12-O13 180° | 11.6

## C=C(C)N[C@@H](C(C)=O)C(=O)O

1: C1-C2-N4-C5 20°; C2-N4-C5-C6 148°; N4-C5-C6-C7 176°; N4-C5-C9-O10 164°; C5-C9-O11-H22 5°; hydrogen bond N4-H···O8 2.07 Å | 0.0
2: C1-C2-N4-C5 -17°; C2-N4-C5-C6 89°; N4-C5-C6-C7 3°; N4-C5-C9-O10 8°; C5-C9-O11-H22 10°; hydrogen bond N4-H···O10 2.12 Å; hydrogen bond O11-H···O8 1.83 Å | 1.0
3: C1-C2-N4-C5 -14°; C2-N4-C5-C6 -176°; N4-C5-C6-C7 -162°; N4-C5-C9-O10 147°; C5-C9-O11-H22 -180° | 9.4
4: C1-C2-N4-C5 -13°; C2-N4-C5-C6 77°; N4-C5-C6-C7 37°; N4-C5-C9-O10 6°; C5-C9-O11-H22 -179° | 9.5

## CO[C@@H]1NCSc2ncc3cn[nH]c3c21

1: C1-O2-C3-N4 -64° | 0.0
2: C1-O2-C3-N4 58°; hydrogen bond N13-H···O2 2.26 Å | 5.1
3: C1-O2-C3-N4 59° | 15.0
4: C1-O2-C3-N4 -65° | 15.8
5: C1-O2-C3-N4 -64° | 28.7

## C[C@@](CO)(OC(F)(F)F)n1nnnc1C#CC1CCCC1

1: C1-C2-C3-O4 -54°; C2-C3-O4-H27 -76°; C1-C2-O5-C6 -171°; C2-O5-C6-F7 77°; C1-C2-N10-N11 115°; hydrogen bond O4-H···N11 2.15 Å | 0.0
2: C1-C2-C3-O4 -53°; C2-C3-O4-H27 -77°; C1-C2-O5-C6 -170°; C2-O5-C6-F7 -45°; C1-C2-N10-N11 116°; hydrogen bond O4-H···N11 2.16 Å | 0.4
3: C1-C2-C3-O4 -54°; C2-C3-O4-H27 -77°; C1-C2-O5-C6 -169°; C2-O5-C6-F7 -45°; C1-C2-N10-N11 118°; hydrogen bond O4-H···N11 2.16 Å | 1.7
4: C1-C2-C3-O4 -55°; C2-C3-O4-H27 -76°; C1-C2-O5-C6 -32°; C2-O5-C6-F7 -51°; C1-C2-N10-N11 119°; hydrogen bond O4-H···N11 2.16 Å | 2.3
5: C1-C2-C3-O4 177°; C2-C3-O4-H27 74°; C1-C2-O5-C6 -38°; C2-O5-C6-F7 72°; C1-C2-N10-N11 116°; hydrogen bond O4-H···N11 2.18 Å | 6.0

## O=S(=O)(NC1CCCC1)c1ncnc2c1CC2

1: O1-S2-N4-C5 176°; S2-N4-C5-C6 90°; O1-S2-C10-N11 -74° | 0.0
2: O1-S2-N4-C5 173°; S2-N4-C5-C6 75°; O1-S2-C10-N11 68° | 0.4
3: O1-S2-N4-C5 -42°; S2-N4-C5-C6 -81°; O1-S2-C10-N11 162° | 0.6
4: O1-S2-N4-C5 -44°; S2-N4-C5-C6 142°; O1-S2-C10-N11 164° | 4.1

## C=C(/C=C/COC)CF

1: C1-C2-C3-C4 179°; C3-C4-C5-O6 122°; C4-C5-O6-C7 -71°; C1-C2-C8-F9 1° | 0.0
2: C1-C2-C3-C4 -178°; C3-C4-C5-O6 3°; C4-C5-O6-C7 -179°; C1-C2-C8-F9 119° | 0.5
3: C1-C2-C3-C4 -179°; C3-C4-C5-O6 126°; C4-C5-O6-C7 178°; C1-C2-C8-F9 -1° | 1.0
4: C1-C2-C3-C4 -179°; C3-C4-C5-O6 11°; C4-C5-O6-C7 81°; C1-C2-C8-F9 119° | 3.3
5: C1-C2-C3-C4 -177°; C3-C4-C5-O6 122°; C4-C5-O6-C7 77°; C1-C2-C8-F9 117° | 6.9